**Reaction enthalpies from bond strengths, computed (isolated molecules, 298.15 K, bond dissociation enthalpies in kcal/mol, machine-learned potential, ±0.8 kcal/mol)**

CS(=O)(=O)c1ccc(NCc2ccnnc2Cl)nc1C(F)(F)F + C -> Cc1nc(NCc2ccnnc2Cl)ccc1S(C)(=O)=O + FC(F)F; broken C-C in CS(=O)(=O)c1ccc(NCc2ccnnc2Cl)nc1C(F)(F)F 100.2, C-H in C 104.7; formed C-C in Cc1nc(NCc2ccnnc2Cl)ccc1S(C)(=O)=O 100.7, C-H in FC(F)F 106.6; ΔH 204.9 - 207.3 = -2.4 kcal/mol